Computed positions (Å) and forces (kJ/mol/Å, ±0.9), distorted molecules. Atoms in the order of the SMILES, hydrogens last

C[C@](N)(O)C(N)=O

Energy above the relaxed shape: 625.2 kJ/mol

atom,x (Å),y (Å),z (Å),Fx (kJ/mol/Å),Fy (kJ/mol/Å),Fz (kJ/mol/Å)
C1,-1.290,-0.176,-0.459,-811.6,162.5,-694.1
C2,-0.246,0.604,-0.081,871.2,-130.6,375.3
N3,-0.169,0.515,1.374,-747.4,-207.2,-147.1
O4,0.199,1.797,-0.619,-377.8,152.5,237.5
C5,1.070,-0.356,-0.480,41.0,-285.0,-120.3
N6,1.272,-1.521,0.364,1878.0,-33.6,-2513.6
O7,1.643,-0.233,-1.582,-93.6,44.7,244.9
H8,-1.640,-1.137,-0.251,103.3,-161.8,121.4
H9,-1.326,-0.135,-1.651,19.1,-32.3,201.9
H10,-2.288,0.400,-0.303,123.6,-42.3,8.2
H11,0.464,1.018,1.719,791.4,433.8,267.1
H12,-0.876,1.133,1.851,-66.6,-129.8,-108.9
H13,0.734,1.572,-1.316,207.9,-79.3,-282.5
H14,0.804,-1.439,0.947,-1590.2,128.8,2221.7
H15,2.175,-2.120,0.031,-348.4,179.7,188.6

C=C/C=C(/[SiH3])C(=O)c1ccc(C#N)cc1

Energy above the relaxed shape: 238.0 kJ/mol

atom,x (Å),y (Å),z (Å),Fx (kJ/mol/Å),Fy (kJ/mol/Å),Fz (kJ/mol/Å)
C1,-2.424,-0.325,2.499,-398.0,335.9,436.4
C2,-1.808,-0.509,1.395,207.0,-135.0,-194.7
C3,-0.967,-1.650,1.265,210.1,92.6,-611.4
C4,-0.215,-1.997,0.096,-94.7,103.1,231.3
Si5,0.684,-3.664,-0.077,-123.9,56.4,337.1
C6,-0.112,-1.050,-1.020,-195.4,-530.3,-518.7
O7,-0.394,-1.644,-2.256,147.8,318.3,540.7
C8,0.310,0.298,-0.900,-39.6,95.7,-145.4
C9,0.992,0.763,0.218,-0.4,96.8,-129.7
C10,1.457,2.053,0.221,48.7,189.0,71.9
C11,1.221,2.945,-0.874,-45.0,-305.6,88.9
C12,1.592,4.275,-0.784,216.9,647.4,-3.4
N13,1.950,5.439,-0.754,-158.5,-492.8,-4.9
C14,0.577,2.418,-2.001,-88.6,43.9,6.5
C15,0.050,1.124,-2.020,258.3,163.1,270.2
H16,-2.466,-0.971,3.390,44.9,3.6,-77.2
H17,-3.061,0.655,2.682,123.0,-202.3,-55.5
H18,-1.831,0.129,0.561,-34.0,98.2,-62.6
H19,-0.918,-2.308,1.993,-4.6,-297.6,348.2
H20,2.016,-3.495,-0.469,143.9,24.4,-50.4
H21,0.651,-4.282,1.429,8.6,68.2,-171.1
H22,-0.019,-4.529,-0.913,-74.4,-99.7,-104.7
H23,1.225,0.135,1.012,14.1,-101.2,119.0
H24,1.972,2.454,1.134,-46.0,-43.1,-104.4
H25,0.350,3.111,-2.798,13.8,-12.6,-24.5
H26,-0.347,0.776,-2.889,-134.3,-116.1,-191.4

CCCC(=N)[S@](C)=O

Energy above the relaxed shape: 21.6 kJ/mol

atom,x (Å),y (Å),z (Å),Fx (kJ/mol/Å),Fy (kJ/mol/Å),Fz (kJ/mol/Å)
C1,-1.878,0.647,1.812,-34.3,-41.0,-113.8
C2,-1.308,-0.688,1.309,-54.6,101.9,-40.3
C3,-0.622,-0.571,-0.042,4.3,165.3,25.1
C4,0.643,0.275,0.041,-50.4,-81.9,-27.0
N5,1.347,0.374,1.076,116.8,55.2,-20.9
S6,1.206,1.117,-1.498,-1.2,-66.0,10.9
C7,1.500,-0.442,-2.424,233.2,96.9,-11.7
O8,2.520,1.652,-1.089,36.0,22.0,-12.1
H9,-2.399,0.549,2.733,-29.0,-29.8,87.3
H10,-1.107,1.367,1.948,56.7,60.0,4.1
H11,-2.630,1.045,1.108,42.1,-11.5,6.5
H12,-0.624,-1.099,2.006,63.1,-30.4,71.4
H13,-2.123,-1.366,1.208,-58.6,-67.6,-7.7
H14,-1.290,-0.086,-0.768,0.9,-19.5,5.5
H15,-0.363,-1.534,-0.422,25.0,-70.9,-31.4
H16,2.235,0.911,0.848,-105.2,-36.0,17.8
H17,2.217,-1.077,-1.868,-63.5,28.4,-0.7
H18,2.050,-0.148,-3.356,-77.2,-12.2,66.0
H19,0.580,-0.908,-2.631,-103.9,-62.8,-29.1

Sc1ccc(-c2ccc(Cl)cc2)[nH]1

Energy above the relaxed shape: 900.4 kJ/mol

atom,x (Å),y (Å),z (Å),Fx (kJ/mol/Å),Fy (kJ/mol/Å),Fz (kJ/mol/Å)
S1,1.233,-1.476,4.173,-19.4,-108.9,221.8
C2,1.217,-1.008,2.577,672.6,118.7,-86.7
C3,2.458,-0.550,1.717,212.1,-544.5,1406.7
C4,1.889,-0.173,0.718,1493.7,605.3,-1250.6
C5,0.730,-0.233,0.561,-1931.6,72.4,-115.0
C6,-0.300,0.311,-0.495,825.0,-354.8,-220.2
C7,-1.490,0.625,-0.199,-783.8,352.8,170.2
C8,-2.666,1.127,-1.042,1780.5,-643.5,-800.5
C9,-2.089,1.037,-2.423,-50.2,41.3,103.2
Cl10,-3.203,1.364,-3.864,132.5,-25.4,147.7
C11,-0.529,0.662,-2.834,-898.4,195.9,-304.6
C12,0.226,0.190,-1.969,174.1,-58.7,802.1
N13,0.215,-0.630,1.885,-170.2,65.9,-446.8
H14,1.403,-2.815,4.027,-8.5,35.7,-3.5
H15,3.455,-0.488,2.169,-57.7,-16.0,-66.9
H16,2.719,0.235,-0.149,-265.5,-79.7,174.5
H17,-1.790,0.835,0.813,50.2,-62.4,77.4
H18,-3.462,1.451,-0.864,-1151.0,437.7,305.5
H19,-0.423,0.368,-3.832,13.3,60.4,-162.2
H20,1.199,-0.116,-2.224,98.7,-67.0,21.6
H21,-0.696,-0.982,1.995,-116.7,-25.5,26.5

c1ccc(-c2cc([C@H]3CO3)[nH]n2)cc1

Energy above the relaxed shape: 335.4 kJ/mol

atom,x (Å),y (Å),z (Å),Fx (kJ/mol/Å),Fy (kJ/mol/Å),Fz (kJ/mol/Å)
C1,1.768,3.397,-1.711,229.2,196.5,-369.2
C2,1.557,3.403,-0.395,-194.7,-522.6,297.6
C3,1.039,2.140,0.191,96.9,157.4,-563.3
C4,0.741,1.062,-0.791,20.9,299.9,287.9
C5,0.063,-0.034,-0.254,24.1,-372.5,182.3
C6,-0.219,-0.345,1.182,-162.0,-201.0,-493.0
C7,-0.841,-1.610,1.029,179.3,45.8,16.9
C8,-1.419,-2.500,2.025,-103.7,-268.4,269.4
C9,-2.838,-3.108,1.877,374.4,-32.1,333.0
O10,-1.688,-3.934,1.545,12.5,185.0,98.6
N11,-0.593,-2.012,-0.270,-306.6,-731.9,288.7
N12,-0.072,-1.190,-1.020,191.5,554.5,-157.0
C13,0.999,1.170,-2.120,159.9,184.2,-223.8
C14,1.642,2.387,-2.611,-347.2,-424.8,498.8
H15,2.274,4.173,-2.259,2.1,118.4,72.7
H16,1.854,4.092,0.311,45.7,186.9,78.1
H17,0.847,2.076,1.208,-30.7,-35.0,151.7
H18,-0.280,0.291,1.993,0.2,101.4,132.0
H19,-0.963,-2.481,3.211,-126.6,4.5,-357.0
H20,-3.372,-3.339,2.833,37.2,3.4,-118.0
H21,-3.299,-2.838,1.028,-211.5,97.4,-242.7
H22,-0.684,-3.087,-0.612,-2.3,342.6,129.7
H23,0.785,0.380,-2.859,-1.5,27.5,79.3
H24,1.800,2.341,-3.586,112.5,82.9,-392.7

COC[C@H](F)CC(C)=O

Energy above the relaxed shape: 34.0 kJ/mol

atom,x (Å),y (Å),z (Å),Fx (kJ/mol/Å),Fy (kJ/mol/Å),Fz (kJ/mol/Å)
C1,-1.723,-1.420,1.717,441.3,287.5,191.6
O2,-0.830,-1.176,0.656,18.1,5.8,-12.6
C3,-1.437,-0.411,-0.360,-2.6,-3.8,3.5
C4,-0.468,-0.226,-1.502,-1.8,2.8,-2.0
F5,-0.442,-1.389,-2.271,0.3,-1.5,-0.7
C6,0.951,0.048,-1.060,0.6,0.1,1.3
C7,1.098,1.325,-0.267,2.4,-0.6,0.2
C8,2.379,1.479,0.506,1.3,-2.0,-1.4
O9,0.233,2.175,-0.256,-1.7,1.3,-0.5
H10,-2.064,-0.483,2.168,8.5,6.4,6.7
H11,-1.192,-2.006,2.461,6.3,7.3,3.8
H12,-2.493,-1.915,1.414,-472.4,-306.1,-190.5
H13,-1.723,0.574,0.023,0.4,0.6,0.1
H14,-2.332,-0.916,-0.742,1.0,2.0,-1.4
H15,-0.838,0.573,-2.144,0.4,-1.2,1.2
H16,1.591,0.129,-1.942,0.4,-0.2,-0.6
H17,1.320,-0.792,-0.472,-0.7,0.0,0.2
H18,2.358,0.793,1.353,0.0,-0.7,0.5
H19,3.237,1.205,-0.109,-1.7,1.3,0.8
H20,2.479,2.498,0.867,-0.1,1.0,-0.1

N=C(Cc1ccc(N)cc1)c1ccc(N)cc1

Energy above the relaxed shape: 132.7 kJ/mol

atom,x (Å),y (Å),z (Å),Fx (kJ/mol/Å),Fy (kJ/mol/Å),Fz (kJ/mol/Å)
N1,-0.044,1.350,-0.918,0.1,-1.3,0.4
C2,0.448,0.370,-0.262,-2.7,1.6,-0.3
C3,-0.385,-0.647,0.509,-11.1,26.9,23.4
C4,-1.864,-0.415,0.418,89.3,-299.9,-332.1
C5,-2.631,-1.038,-0.565,13.3,-63.7,-73.7
C6,-3.993,-0.794,-0.683,5.3,-8.9,-8.5
C7,-4.630,0.091,0.187,-100.8,10.9,-14.7
N8,-6.010,0.291,0.115,3.6,-6.7,-13.7
C9,-3.870,0.720,1.175,-458.8,0.0,-136.6
C10,-2.624,0.367,1.130,613.0,504.8,787.0
C11,1.920,0.190,-0.244,1.5,-0.1,-0.2
C12,2.734,1.075,-0.961,-1.7,0.6,-0.9
C13,4.108,0.932,-0.975,-1.2,-0.7,-0.1
C14,4.724,-0.106,-0.266,3.1,-1.0,1.0
N15,6.103,-0.286,-0.335,-2.9,-1.2,0.0
C16,3.922,-0.990,0.454,-2.8,1.3,-2.5
C17,2.541,-0.841,0.461,0.1,-2.1,1.5
H18,-1.060,1.343,-0.846,-0.6,1.0,-0.2
H19,-0.066,-0.626,1.554,-1.4,2.4,3.1
H20,-0.139,-1.642,0.133,-8.2,0.1,-0.1
H21,-2.156,-1.724,-1.254,-6.2,-7.9,-11.6
H22,-4.568,-1.297,-1.449,0.8,0.4,0.8
H23,-6.320,1.174,0.486,0.2,0.5,0.6
H24,-6.405,0.120,-0.795,-3.3,-0.4,2.0
H25,-4.350,1.404,1.864,39.8,-6.0,5.3
H26,-1.938,0.971,2.053,-171.1,-152.6,-232.1
H27,2.260,1.876,-1.508,-0.2,0.1,-0.1
H28,4.718,1.622,-1.544,0.3,0.6,-0.1
H29,6.624,0.545,-0.556,1.0,1.5,0.3
H30,6.503,-0.782,0.443,-0.1,0.1,0.2
H31,4.380,-1.803,1.001,0.8,-1.2,1.6
H32,1.953,-1.547,1.030,1.1,0.7,-0.3

COOCC(=O)NCNC(C)=O

Energy above the relaxed shape: 71.0 kJ/mol

atom,x (Å),y (Å),z (Å),Fx (kJ/mol/Å),Fy (kJ/mol/Å),Fz (kJ/mol/Å)
C1,-1.134,-1.070,-3.238,-181.2,-167.0,-655.2
O2,-0.739,-0.941,-2.066,320.5,132.3,895.9
O3,-0.050,-2.195,-1.577,-63.3,-1.4,-69.8
C4,1.257,-1.867,-1.166,-18.6,42.9,-12.4
C5,1.338,-1.161,0.176,-0.1,2.0,-2.1
O6,2.401,-0.699,0.562,2.3,-0.5,1.7
N7,0.202,-1.126,0.902,-1.6,3.2,-0.5
C8,0.197,-0.393,2.149,2.8,1.9,-0.8
N9,0.318,1.032,1.979,1.1,-0.9,0.6
C10,-0.764,1.758,1.573,0.7,2.9,-0.9
C11,-0.502,3.219,1.314,-0.7,-0.6,1.8
O12,-1.872,1.261,1.480,-1.2,-1.4,0.1
H13,-0.294,-1.230,-3.915,-6.9,-1.2,-69.9
H14,-1.627,-0.129,-3.468,-14.7,8.7,-25.4
H15,-1.842,-1.893,-3.318,-34.7,-12.7,-57.9
H16,1.773,-2.824,-1.075,-4.7,-1.2,-3.6
H17,1.765,-1.257,-1.912,3.8,-2.7,1.6
H18,-0.669,-1.313,0.435,-1.2,-2.9,-2.4
H19,1.036,-0.733,2.748,-0.6,-0.3,0.1
H20,-0.738,-0.601,2.656,-1.4,-0.2,0.6
H21,1.241,1.394,1.810,-1.1,-0.4,0.1
H22,-1.227,3.585,0.595,0.4,-0.7,-0.1
H23,-0.631,3.768,2.246,0.0,-0.1,-1.3
H24,0.508,3.398,0.949,0.6,0.5,-0.2